Acidities (computed, gas phase, 298.15 K, ±2 kJ/mol):

CS(=O)(=O)c1ccc(Br)s1

ion formed: atom, deprotonation enthalpy (kJ/mol)
- [CH2-]S(=O)(=O)c1ccc(Br)s1: C, 1493

CS(=O)(=O)c1ccc(C#N)s1

- [CH2-]S(=O)(=O)c1ccc(C#N)s1: C, 1462

CS(=O)(=O)c1ccc(C(F)(F)F)s1

- [CH2-]S(=O)(=O)c1ccc(C(F)(F)F)s1: C, 1477

CS(=O)(=O)c1ccc(C2CC2)s1

- [CH2-]S(=O)(=O)c1ccc(C2CC2)s1: C, 1516

CS(=O)(=O)c1ccc(S)s1

- CS(=O)(=O)c1ccc([S-])s1: S, 1339
- [CH2-]S(=O)(=O)c1ccc(S)s1: C, 1496

CS(=O)c1ccc(C2CO2)s1

- [CH2-]S(=O)c1ccc(C2CO2)s1: C, 1527

CS(=O)c1ccc(CC#N)s1

- CS(=O)c1ccc([CH-]C#N)s1: C, 1407
- [CH2-]S(=O)c1ccc(CC#N)s1: C, 1513

CS(=O)c1ccc(O)s1

- CS(=O)c1ccc([O-])s1: O, 1346
- [CH2-]S(=O)c1ccc(O)s1: C, 1530

CSc1ccc(B(O)O)s1

- CSc1ccc(B([O-])O)s1: O, 1454

CSc1ccc(C(C)=O)s1

- [CH2-]C(=O)c1ccc(SC)s1: C, 1497

CSc1ccc(NC(C)=O)s1

- CSc1ccc([N-]C(C)=O)s1: N, 1408
- [CH2-]C(=O)Nc1ccc(SC)s1: C, 1509

CSc1ccc(S(C)(=O)=O)s1

- [CH2-]S(=O)(=O)c1ccc(SC)s1: C, 1500